## Reaction thermochemistry (calculated, gas phase, 298.15 K, from a machine-learned potential, ±3 kJ/mol)

reaction: ΔH (kJ/mol); ΔG (kJ/mol); log10 K
CSc1ccnc(C)c1 + chlorine (ClCl) = CSc1ccnc(CCl)c1 + hydrogen chloride (Cl): -113.2; -108.9; 19.1
CSc1ccnc(C)c1 + nitric acid (O[N+](=O)[O-]) = CSc1ccnc(C)c1[N+](=O)[O-] + water (O): -94.7; -88.9; 15.6
CSc1ccnc(C)c1 + chlorine (ClCl) = CSc1ccnc(C)c1Cl + hydrogen chloride (Cl): -109.5; -105.4; 18.5
CSc1ccnc(C)c1 + chlorine (ClCl) = CSc1cc(C)nc(Cl)c1 + hydrogen chloride (Cl): -131.5; -128.3; 22.5
CSc1ccnc(C2CC2)c1 + chlorine (ClCl) = CSc1ccnc(C2(Cl)CC2)c1 + hydrogen chloride (Cl): -119.8; -115.5; 20.2
CSc1ccnc(C2CC2)c1 + hydrogen ([H][H]) = CSc1ccnc(C(C)C)c1: -148.5; -115.4; 20.2
CSc1ccnc(C2CC2)c1 + nitric acid (O[N+](=O)[O-]) = CSc1ccnc(C2CC2)c1[N+](=O)[O-] + water (O): -92.4; -87.7; 15.4
CSc1ccnc(C2CC2)c1 + hydrogen ([H][H]) = CCCc1cc(SC)ccn1: -142.6; -110.9; 19.4
CSc1ccnc(C2CC2)c1 + nitric acid (O[N+](=O)[O-]) = CSc1cc(C2CC2)nc([N+](=O)[O-])c1 + water (O): -116.9; -111.2; 19.5
CSc1ccnc(C2CC2)c1 + hydrogen peroxide (OO) = CS(=O)c1ccnc(C2CC2)c1 + water (O): -203.9; -197.9; 34.7
CSc1ccnc(C2CC2)c1 + chlorine (ClCl) = ClCSc1ccnc(C2CC2)c1 + hydrogen chloride (Cl): -95.2; -92.7; 16.2
CSc1ccnc(C2CC2)c1 + chlorine (ClCl) = CSc1cc(C2CC2)ncc1Cl + hydrogen chloride (Cl): -108.0; -106.6; 18.7
CSc1ccnc(C=O)c1 + hydrogen peroxide (OO) = CS(=O)c1ccnc(C=O)c1 + water (O): -200.0; -194.2; 34.0
CSc1ccnc(C=O)c1 + hydrogen ([H][H]) = CSc1ccnc(CO)c1: -72.2; -36.4; 6.4
CSc1ccnc(C=O)c1 + hydroxylamine (NO) = CSc1ccnc(C=NO)c1 + water (O): -55.2; -49.9; 8.7
CSc1ccnc(C=O)c1 + hydrogen peroxide (OO) = CSc1ccnc(C(=O)O)c1 + water (O): -369.6; -362.3; 63.5
CSc1ccnc(C=O)c1 + water (O) = CSc1ccnc(C(O)O)c1: -24.5; 23.0; -4.0
CSc1ccnc(C=O)c1 + nitric acid (O[N+](=O)[O-]) = CSc1ccnc(C=O)c1[N+](=O)[O-] + water (O): -72.0; -66.9; 11.7
CSc1ccnc(C=O)c1 + hydrogen cyanide (C#N) = CSc1ccnc(C(O)C#N)c1: -52.5; -5.1; 0.9
CSc1ccnc(C=O)c1 + chlorine (ClCl) = CSc1ccnc(C=O)c1Cl + hydrogen chloride (Cl): -85.1; -84.0; 14.7